Bonds broken and formed (calculated, gas phase, 298.15 K, bond dissociation enthalpies in kJ/mol, machine-learned potential, ±2 kJ/mol)

NCCC(C=O)C=O + hydrogen peroxide (OO) → O=CC(O)C=O + ethanolamine (NCCO)
Broken: C-C in NCCC(C=O)C=O 332.8, O-O in hydrogen peroxide (OO) 209.5
Formed: C-O in O=CC(O)C=O 358.1, C-O in ethanolamine (NCCO) 404.8
ΔH = 542.3 - 762.9 = -220.6 kJ/mol